Calculated geometry (gas phase, Å, at the energy minimum)

26
C9H11F3O3
C 0.58 0.97 -0.82
C -0.56 0.30 1.35
H -0.20 -2.43 -0.76
O -1.55 -0.04 3.47
C -1.61 0.71 2.35
H -0.09 2.30 0.72
O 2.35 1.22 0.80
H -0.80 -0.28 -1.86
F 1.29 0.10 -3.43
H -1.00 -1.81 1.52
H -2.26 0.27 4.04
H 2.79 0.89 -1.13
F 2.28 -1.29 -2.11
H 0.53 1.69 -1.64
H 0.38 0.18 1.89
C 0.08 -1.47 -0.32
F 0.52 -1.89 -3.19
C -0.41 1.37 0.27
C 2.02 1.02 -0.35
O -2.43 1.57 2.19
C 1.07 -0.87 -2.54
C -0.94 -1.06 0.74
H -1.93 -0.98 0.27
H -1.38 1.55 -0.19
H 1.06 -1.61 0.15
C 0.19 -0.41 -1.41
SMILES: O=C[C@@H]1C[C@@H](C(=O)O)CC[C@@H]1C(F)(F)F

26
C9H11F3O3
C 1.01 -1.84 1.90
H 1.91 -1.83 -0.69
H 2.03 -0.22 -0.01
O 2.20 -1.82 2.10
F -0.39 3.11 -1.00
H -1.89 -0.40 -0.62
C -0.31 0.78 -1.36
F 1.24 2.06 -0.07
H 0.03 0.66 1.49
C 1.33 -0.95 -0.42
F 1.23 2.34 -2.20
H -1.32 -0.41 1.76
H -2.77 1.95 -0.77
H 1.36 -0.11 -2.41
C 0.32 -1.31 0.67
C -1.27 0.41 -0.21
C 0.63 -0.40 -1.65
H 0.01 -1.19 -2.10
C 0.45 2.07 -1.14
H 0.65 -2.65 3.54
H -0.90 0.98 -2.25
C -0.57 -0.12 1.03
O 0.13 -2.35 2.78
C -2.26 1.51 0.11
O -2.53 1.87 1.22
H -0.33 -2.12 0.31
SMILES: O=C[C@@H]1C[C@H](C(=O)O)CC[C@@H]1C(F)(F)F

26
C9H11F3O3
H -1.46 -1.28 -1.00
H 3.76 -1.10 -0.51
H 0.39 2.48 -0.37
C 0.00 -0.90 2.08
C 0.58 0.60 -1.43
H -0.71 1.50 1.66
C -2.09 1.56 0.11
H -0.49 -2.39 -0.04
C 0.43 1.41 -0.15
F -2.03 2.89 -0.08
C -0.88 -0.49 0.91
C 0.63 -0.89 -1.13
H -0.26 0.79 -2.10
F -3.12 1.34 0.95
C -0.80 1.02 0.68
H 1.48 0.91 -1.96
O 0.60 -0.12 2.78
O 1.98 -2.05 0.51
H 0.65 -1.44 -2.08
C -0.60 -1.34 -0.34
H -1.89 -0.75 1.25
H 1.30 1.26 0.48
H 0.03 -1.98 2.28
F -2.43 1.02 -1.07
C 1.91 -1.30 -0.43
O 3.00 -0.76 -1.00
SMILES: O=C[C@@H]1C[C@H](C(=O)O)CC[C@H]1C(F)(F)F

13
C6H5NO
H -2.31 0.53 -2.31
N 3.82 1.48 0.89
H -2.64 1.09 -0.58
C -0.44 -0.12 0.56
C -2.17 0.37 -1.25
O -2.27 -0.99 -0.82
H -0.28 -0.73 -1.53
C 3.04 0.63 1.00
H 2.47 -1.39 1.49
H -1.14 0.20 1.33
C 0.82 -0.27 0.86
C -0.99 -0.36 -0.79
C 2.09 -0.44 1.14
SMILES: N#CC=C=C[C@@H]1CO1

28
C11H9N5O3
C -1.16 0.31 -0.40
C -0.62 0.99 0.66
N -3.28 1.36 0.03
O -2.47 -0.95 -2.52
H -0.61 -0.37 -1.04
N 1.46 -0.23 0.74
H -1.10 2.43 2.19
N -2.76 2.02 1.06
C -3.11 -0.19 -1.84
C -4.98 -0.57 -3.16
C 4.97 -0.28 1.78
C 5.20 -1.58 1.36
C -2.51 0.54 -0.68
C 3.72 0.26 1.61
O 1.31 1.81 1.75
C 0.81 0.91 1.11
H -4.94 -1.64 -3.01
H -6.01 -0.22 -3.19
C -1.48 1.85 1.36
H 5.77 0.29 2.24
C 2.78 -0.59 1.01
N 3.05 -1.83 0.61
H 6.16 -2.06 1.47
O -4.39 0.11 -2.04
H 0.94 -0.97 0.29
H 3.45 1.26 1.91
N 4.26 -2.33 0.78
H -4.46 -0.31 -4.07
SMILES: COC(=O)c1cc(C(=O)Nc2cccnn2)cnn1

16
C5H7BrN2O
C 1.24 -1.30 -0.43
C 0.72 -0.64 0.85
N -0.60 -2.86 -1.45
H -1.31 -0.40 0.15
C -0.52 0.19 0.61
H 1.51 -0.00 1.25
C 0.23 -2.19 -1.02
C -0.25 1.43 -0.22
H -1.19 3.02 -1.04
O 0.88 1.73 -0.56
H 2.13 -1.89 -0.21
H 0.49 -1.41 1.59
H -2.21 2.00 -0.10
Br -1.28 0.74 2.33
N -1.34 2.14 -0.59
H 1.51 -0.54 -1.16
SMILES: N#CCC[C@@H](Br)C(N)=O